Distorted molecules: calculated positions (bohr) and forces (hartree/bohr, ±0.00018); atoms in the order of the SMILES, hydrogens last

C#C[C@H](C=O)/C=C/CC:

Energy above the relaxed shape: 0.0352 hartree

{"atoms": ["C", "C", "C", "C", "O", "C", "C", "C", "C", "H", "H", "H", "H", "H", "H", "H", "H", "H", "H"],
 "positions": [[0.602, -1.465, -6.048], [1.728, -1.367, -4.104], [3.127, -1.237, -1.44], [3.293, -3.89, -0.587], [5.185, -4.705, 0.222], [1.8, 0.35, 0.36], [-0.402, 1.397, 0.233], [-1.813, 2.792, 2.25], [-4.176, 1.7, 3.227], [-0.573, -1.516, -7.805], [5.136, -0.64, -2.001], [1.479, -4.942, -0.671], [2.955, 0.654, 2.095], [-1.412, 1.061, -1.518], [-0.44, 3.153, 3.812], [-2.316, 4.717, 1.659], [-5.277, 1.456, 1.556], [-3.688, -0.24, 3.874], [-5.116, 2.811, 4.573]],
 "forces": [[-0.0398, -0.0024, -0.0587], [0.035, 0.0066, 0.0738], [0.005, 0.0098, -0.106], [-0.0436, 0.008, -0.0043], [0.0468, -0.0323, 0.0214], [0.0548, 0.0066, 0.0529], [-0.0605, 0.0072, -0.0166], [0.0499, 0.0456, 0.0194], [0.0157, -0.0569, -0.0198], [0.0231, 0.0003, 0.0301], [-0.0282, -0.0027, 0.0184], [0.0041, -0.0022, 0.0005], [-0.0102, -0.0035, -0.0097], [-0.0052, 0.0022, -0.0025], [-0.0082, -0.0048, -0.007], [0.0067, -0.0021, -0.0094], [-0.0225, -0.004, -0.0066], [-0.013, 0.0121, 0.0056], [-0.0099, 0.0124, 0.0187]]}

CC#CC1=CCC[C@H]1C:

Energy above the relaxed shape: 0.4313 hartree

{"atoms": ["C", "C", "C", "C", "C", "C", "C", "C", "C", "H", "H", "H", "H", "H", "H", "H", "H", "H", "H", "H", "H"],
 "positions": [[4.414, 3.969, -4.703], [2.359, 3.092, -3.033], [0.91, 1.922, -1.552], [-0.381, 0.792, 0.383], [-2.739, 2.006, 1.287], [-4.194, 0.344, 3.597], [-2.597, -2.199, 3.051], [0.306, -1.816, 1.548], [0.905, -3.401, -0.164], [5.422, 4.952, -4.092], [5.072, 2.391, -5.675], [3.26, 5.178, -6.202], [-3.378, 3.479, 0.714], [-5.541, -0.003, 2.913], [-3.537, 0.746, 5.451], [-3.755, -3.874, 1.635], [-2.438, -3.328, 4.181], [1.514, -1.41, 3.091], [2.582, -3.191, -1.247], [1.096, -5.526, 0.631], [-0.595, -4.015, -1.634]],
 "forces": [[-0.3482, -0.2145, -0.1926], [-0.0282, -0.0423, 0.0526], [0.074, 0.0533, -0.0667], [-0.1073, 0.0313, 0.0534], [0.1334, -0.2451, 0.094], [0.4377, 0.0507, 0.0651], [-0.0343, 0.1507, -0.2877], [-0.145, 0.1919, 0.151], [0.0233, -0.2474, -0.1502], [0.2844, 0.2612, 0.1764], [0.021, -0.0219, -0.0152], [0.0283, -0.0227, 0.0214], [-0.0743, 0.1823, -0.0728], [-0.3696, -0.0749, -0.1388], [-0.0215, 0.0191, 0.0148], [0.0239, 0.0596, 0.0222], [0.0412, -0.2071, 0.254], [0.0229, -0.0037, 0.0128], [0.0184, 0.0113, -0.0061], [0.005, 0.0414, -0.0077], [0.015, 0.0266, 0.0199]]}